## Geometry, calculated (gas phase, Å, at the energy minimum)

### O=[N+]([O-])c1ccc(C/C(O)=C\CCO)cc1, C11H13NO4

29
O=[N+]([O-])c1ccc(C/C(O)=C\CCO)cc1
O -0.2201 5.3118 1.3135
N -0.0861 4.2648 1.9303
O -0.2088 4.1498 3.1409
C 0.2447 3.0592 1.1613
C 0.4167 3.1670 -0.2103
C 0.7286 2.0230 -0.9297
C 0.8641 0.7902 -0.2889
C 1.1783 -0.4560 -1.0832
C -0.0465 -1.0407 -1.7213
O -0.5446 -0.1746 -2.6581
C -0.6056 -2.2302 -1.4676
C -0.1532 -3.2451 -0.4632
C -1.0658 -3.2775 0.7574
O -1.0335 -2.0543 1.4706
C 0.6858 0.7176 1.0929
C 0.3745 1.8532 1.8301
H 0.3068 4.1272 -0.6884
H 0.8597 2.0831 -2.0006
H 1.6452 -1.1939 -0.4374
H 1.8821 -0.2086 -1.8802
H -1.3382 -0.5542 -3.0441
H -1.4970 -2.4874 -2.0352
H 0.8642 -3.0471 -0.1286
H -0.1537 -4.2363 -0.9227
H -2.0888 -3.5207 0.4525
H -0.7334 -4.0417 1.4568
H -1.2873 -1.3582 0.8574
H 0.7778 -0.2350 1.5970
H 0.2341 1.8145 2.8986

Rotational constants (GHz): 1.014, 0.263, 0.224

### C[C@@H](c1ccccc1)C(F)(F)F, C9H9F3

21
C[C@@H](c1ccccc1)C(F)(F)F
C 1.5408 1.5506 0.9186
C 0.8505 1.0348 -0.3414
C 0.0754 -0.2436 -0.1174
C -0.8593 -0.3578 0.9125
C -1.5567 -1.5445 1.1026
C -1.3276 -2.6341 0.2689
C -0.3980 -2.5294 -0.7583
C 0.2960 -1.3394 -0.9488
C -0.0321 2.1123 -0.9393
F -0.9973 2.5100 -0.0998
F -0.6284 1.6993 -2.0617
F 0.6832 3.2027 -1.2542
H 2.2042 0.7812 1.3065
H 2.1258 2.4419 0.7035
H 0.8151 1.7949 1.6912
H 1.6033 0.8442 -1.1080
H -1.0516 0.4822 1.5647
H -2.2796 -1.6176 1.9030
H -1.8680 -3.5573 0.4212
H -0.2116 -3.3705 -1.4107
H 1.0160 -1.2601 -1.7530

Rotational constants (GHz): 1.872, 0.597, 0.578

### O=C1NC(=O)[C@@H](c2ccccc2)[C@H]1Br, C10H8BrNO2

22
O=C1NC(=O)[C@@H](c2ccccc2)[C@H]1Br
O -1.6177 2.4059 -3.2151
C -1.1180 1.5342 -2.5575
N -0.4598 0.4210 -3.0457
C -0.1049 -0.5121 -2.0826
O 0.5287 -1.5110 -2.2910
C -0.7422 -0.0519 -0.7733
C -0.0105 -0.3971 0.4908
C -0.7416 -0.5497 1.6674
C -0.0994 -0.8135 2.8710
C 1.2848 -0.9354 2.9048
C 2.0186 -0.7938 1.7325
C 1.3761 -0.5251 0.5299
C -1.0605 1.4275 -1.0397
Br 0.3526 2.6313 -0.4689
H -0.2632 0.2909 -4.0250
H -1.7122 -0.5623 -0.7559
H -1.8208 -0.4612 1.6424
H -0.6783 -0.9278 3.7763
H 1.7883 -1.1437 3.8378
H 3.0945 -0.8922 1.7522
H 1.9548 -0.4239 -0.3765
H -1.9691 1.7898 -0.5738

Rotational constants (GHz): 0.845, 0.422, 0.337

### CCC(=O)N(C)Cc1ccncc1, C10H14N2O

27
CCC(=O)N(C)Cc1ccncc1
C -0.2562 0.6933 3.8126
C 0.4659 0.9969 2.5128
C -0.4569 0.8678 1.3154
O -1.6264 0.5381 1.4448
N 0.0761 1.1561 0.0894
C 1.4991 1.2981 -0.1466
C -0.7525 0.9334 -1.0869
C -0.5432 -0.4387 -1.6742
C -1.0723 -1.5686 -1.0524
C -0.8172 -2.8170 -1.6033
N -0.0868 -3.0134 -2.7069
C 0.4116 -1.9262 -3.2961
C 0.2136 -0.6327 -2.8235
H -0.6615 -0.3153 3.8032
H -1.0892 1.3763 3.9586
H 0.4275 0.7891 4.6542
H 1.3139 0.3221 2.3757
H 0.8800 2.0072 2.5313
H 1.9868 0.3346 -0.3144
H 1.9814 1.7981 0.6861
H 1.6430 1.9101 -1.0358
H -0.5017 1.6958 -1.8254
H -1.7874 1.0589 -0.7814
H -1.6695 -1.4682 -0.1566
H -1.2213 -3.7081 -1.1402
H 0.9997 -2.0961 -4.1888
H 0.6437 0.2086 -3.3515

Rotational constants (GHz): 1.633, 0.448, 0.404

### CC(=O)CC(=O)OC(=O)Cc1ccncc1, C11H11NO4

27
CC(=O)CC(=O)OC(=O)Cc1ccncc1
C -2.5987 -0.3533 -1.7565
C -2.1693 0.7568 -0.8443
O -1.2727 1.5230 -1.1215
C -2.9317 0.8561 0.4648
C -2.2933 1.7093 1.5323
O -2.8873 2.5181 2.1747
O -0.9346 1.5827 1.7541
C -0.2201 0.5054 1.3023
O -0.6913 -0.5837 1.1448
C 1.2146 0.9040 1.0824
C 1.9894 -0.1515 0.3527
C 1.8544 -0.2980 -1.0248
C 2.5729 -1.2970 -1.6670
N 3.3976 -2.1418 -1.0405
C 3.5188 -1.9928 0.2793
C 2.8440 -1.0234 1.0134
H -3.6848 -0.4149 -1.8136
H -2.2369 -1.2914 -1.3312
H -2.1722 -0.2127 -2.7443
H -3.9060 1.3023 0.2627
H -3.0995 -0.1451 0.8583
H 1.6491 1.1198 2.0600
H 1.1986 1.8415 0.5268
H 1.1978 0.3539 -1.5866
H 2.4852 -1.4276 -2.7379
H 4.1890 -2.6823 0.7762
H 2.9872 -0.9574 2.0835

Rotational constants (GHz): 1.070, 0.323, 0.274

### CC(=O)O[C@@H]1CC[C@H](c2ccccc2)C1=O, C13H14O3

30
CC(=O)O[C@@H]1CC[C@H](c2ccccc2)C1=O
C -3.3670 2.5936 0.9698
C -2.4829 1.4720 0.5230
O -1.5800 0.9887 1.1606
O -2.8159 1.0491 -0.7075
C -1.9852 0.0180 -1.2491
C -2.0825 -1.3512 -0.5665
C -0.6853 -1.6631 0.0028
C 0.2960 -0.8617 -0.8648
C 1.6470 -0.6082 -0.2669
C 2.7912 -1.1661 -0.8304
C 4.0426 -0.9497 -0.2608
C 4.1586 -0.1671 0.8805
C 3.0195 0.3990 1.4467
C 1.7716 0.1817 0.8781
C -0.4943 0.3940 -1.2114
O -0.0663 1.4917 -1.4451
H -3.2635 3.4263 0.2776
H -3.0835 2.9001 1.9698
H -4.4064 2.2733 0.9524
H -2.2938 -0.0276 -2.2918
H -2.8485 -1.3459 0.2053
H -2.3683 -2.0991 -1.3057
H -0.6120 -1.3163 1.0306
H -0.4604 -2.7273 -0.0178
H 0.4213 -1.3883 -1.8201
H 2.7037 -1.7746 -1.7217
H 4.9217 -1.3906 -0.7095
H 5.1287 0.0044 1.3253
H 3.1047 1.0144 2.3315
H 0.8893 0.6307 1.3154

Rotational constants (GHz): 1.145, 0.335, 0.300